## Computed heats of reaction (isolated molecules, 298.15 K, from a machine-learned potential, ±3 kJ/mol)

reaction: reaction enthalpy (kJ/mol)
CC#CC=CC=CC=O + [H][H] (hydrogen) -> CC#CC=CC=CCO: -56
CC#CC=CC=CC=O + [H][H] (hydrogen) -> CC=CC=CC=CC=O: -172
CC#CC=CC=CC=O + Br (hydrogen bromide) -> CC#CC(Br)CC=CC=O: -29
CC#CC=CC=CC=O + CO (methanol) -> CC#CC=CC=CC(O)OC: -30
CC#CC=CC=CC=O + C (methane) -> C=CC#CC + CC=CC=O: 40
CC#CC=CC=CC=O + NO (hydroxylamine) -> CC#CC=CC=CC=NO + O (water): -54
CC#CC=CC=CC=O + [H][H] (hydrogen) -> CC#CCCC=CC=O: -89
CC#CC=CC=CC=O + O (water) -> CC#CC=CC(O)CC=O: -16
NC(=O)CC(O)CS + C (methane) -> CCC(N)=O + OCCS: 38
NC(=O)CC(O)CS + C (methane) -> CC(N)=O (acetamide) + CC(O)CS: 19
NC(=O)CC(O)CS + O (water) -> N (ammonia) + O=C(O)CC(O)CS: 12
NC(=O)CC(O)CS -> NC(=O)C=CCS + O (water): 57
NC(=O)CC(O)CS -> NC(=O)CC(=O)CS + [H][H] (hydrogen): 77
NC(=O)CC(O)CS + ClCl (chlorine) -> NC(=O)CC(O)(Cl)CS + Cl (hydrogen chloride): -149
NC(=O)CC(O)CS + ClCl (chlorine) -> NC(=O)CC(O)C(S)Cl + Cl (hydrogen chloride): -116
NC(=O)CC(O)CS -> NC(=O)CC=CS + O (water): 57
CC(C)c1nc2ccc(C=O)cc2[nH]1 + OO (hydrogen peroxide) -> CC(C)c1nc2ccc(C(=O)O)cc2[nH]1 + O (water): -363
CC(C)c1nc2ccc(C=O)cc2[nH]1 + ClCl (chlorine) -> CC(C)(Cl)c1nc2ccc(C=O)cc2[nH]1 + Cl (hydrogen chloride): -134
CC(C)c1nc2ccc(C=O)cc2[nH]1 + CO (methanol) -> COC(O)c1ccc2nc(C(C)C)[nH]c2c1: -29
CC(C)c1nc2ccc(C=O)cc2[nH]1 + NO (hydroxylamine) -> CC(C)c1nc2ccc(C=NO)cc2[nH]1 + O (water): -48
CC(C)c1nc2ccc(C=O)cc2[nH]1 + ClCl (chlorine) -> CC(C)c1nc2c(Cl)cc(C=O)cc2[nH]1 + Cl (hydrogen chloride): -117
CC(C)c1nc2ccc(C=O)cc2[nH]1 + ClCl (chlorine) -> CC(C)c1nc2cc(Cl)c(C=O)cc2[nH]1 + Cl (hydrogen chloride): -112
CC(C)c1nc2ccc(C=O)cc2[nH]1 + C (methane) -> CC (ethane) + CCc1nc2ccc(C=O)cc2[nH]1: 18
CC(C)c1nc2ccc(C=O)cc2[nH]1 + [H][H] (hydrogen) -> CC(C)c1nc2ccc(CO)cc2[nH]1: -51
ONC1CCC(F)CN1 + ClCl (chlorine) -> ONC1NCC(F)CC1Cl + Cl (hydrogen chloride): -122
ONC1CCC(F)CN1 + ClCl (chlorine) -> ONC1(Cl)CCC(F)CN1 + Cl (hydrogen chloride): -151
C1NCC2CCC2N1 + [H][H] (hydrogen) -> CCC1CNCNC1: -141
C1NCC2CCC2N1 + [H][H] (hydrogen) -> CC1CNCNC1C: -157
C1NCC2CCC2N1 + ClCl (chlorine) -> ClC1NCNC2CCC12 + Cl (hydrogen chloride): -152
C1NCC2CCC2N1 + ClCl (chlorine) -> ClC1NCC2CCC2N1 + Cl (hydrogen chloride): -154
C=CC(C=C)OCC=C[SiH3] + Br (hydrogen bromide) -> C=CC(OCC=C[SiH3])C(C)Br: -79
C=CC(C=C)OCC=C[SiH3] + Cl (hydrogen chloride) -> C=CC(CCCl)OCC=C[SiH3]: -67
C=CC(C=C)OCC=C[SiH3] + C=CC=C (1,3-butadiene) -> C=CC(OCC=C[SiH3])C1CC=CCC1: -172
C=CC(C=C)OCC=C[SiH3] + C (methane) -> C=CC(C=C)OCC + C=C[SiH3]: 21
C=CC(C=C)OCC=C[SiH3] + BrBr (bromine) -> C=CC(C=C)OCC(Br)C([SiH3])Br: -115
C=CC(C=C)OCC=C[SiH3] + [H][H] (hydrogen) -> C=CC(CC)OCC=C[SiH3]: -133
C=CC(C=C)OCC=C[SiH3] + [H][H] (hydrogen) -> C=CC(C=C)OCCC[SiH3]: -119
C=CC(C=C)OCC=C[SiH3] + C (methane) -> C=C (ethylene) + C=CC(C)OCC=C[SiH3]: 15
CC(Cl)CCc1ccc(C(F)(F)F)cc1 + O[N+](=O)[O-] (nitric acid) -> CC(Cl)CCc1ccc(C(F)(F)F)c([N+](=O)[O-])c1 + O (water): -94
CC(Cl)CCc1ccc(C(F)(F)F)cc1 + ClCl (chlorine) -> FC(F)(F)c1ccc(CCC(Cl)CCl)cc1 + Cl (hydrogen chloride): -114
CC(Cl)CCc1ccc(C(F)(F)F)cc1 + O[N+](=O)[O-] (nitric acid) -> CC(Cl)CCc1ccc(C(F)(F)F)cc1[N+](=O)[O-] + O (water): -110
CC(Cl)CCc1ccc(C(F)(F)F)cc1 + C (methane) -> CCCc1ccc(C(F)(F)F)cc1 + CCCl (chloroethane): 28
CC(Cl)CCc1ccc(C(F)(F)F)cc1 + C (methane) -> CCC(C)Cl + Cc1ccc(C(F)(F)F)cc1: 15
CC(Cl)CCc1ccc(C(F)(F)F)cc1 + ClCl (chlorine) -> CC(Cl)(Cl)CCc1ccc(C(F)(F)F)cc1 + Cl (hydrogen chloride): -116
CC(Cl)CCc1ccc(C(F)(F)F)cc1 + O (water) -> CC(O)CCc1ccc(C(F)(F)F)cc1 + Cl (hydrogen chloride): 25
CC(Cl)CCc1ccc(C(F)(F)F)cc1 -> CC=CCc1ccc(C(F)(F)F)cc1 + Cl (hydrogen chloride): 70
C=Cc1cccnc1SC + C (methane) -> C=C (ethylene) + CSc1ncccc1C: 22
C=Cc1cccnc1SC + C=CC=C (1,3-butadiene) -> CSc1ncccc1C1CC=CCC1: -160
C=Cc1cccnc1SC + O[N+](=O)[O-] (nitric acid) -> C=Cc1cc([N+](=O)[O-])cnc1SC + O (water): -122
C=Cc1cccnc1SC + O (water) -> CSc1ncccc1C(C)O: -44
C=Cc1cccnc1SC + OO (hydrogen peroxide) -> C=Cc1cccnc1S(C)=O + O (water): -191
C=Cc1cccnc1SC + [H][H] (hydrogen) -> CCc1cccnc1SC: -123
C=Cc1cccnc1SC + Cl (hydrogen chloride) -> CSc1ncccc1CCCl: -59
C=Cc1cccnc1SC + ClCl (chlorine) -> C=Cc1cccnc1SCCl + Cl (hydrogen chloride): -109